Geometry of N#CC[C@@H]1O[C@H]1Br, C4H4BrNO, computed (gas phase, Å, at the energy minimum):

Rotational constants (GHz): 3.970, 0.786, 0.676

11
C4H4BrNO
Br -0.2064 -2.5487 -1.8538
H -0.6678 -1.8188 0.5027
H -0.3898 1.9442 0.4561
H -0.5071 0.5261 1.4933
H 0.2186 0.3955 -1.5089
C 0.0070 0.9437 0.6289
N 2.5722 1.1142 1.1243
O -1.6041 -0.3651 -0.7218
C -0.2468 0.0829 -0.5820
C 1.4378 1.0454 0.9156
C -0.6136 -1.3194 -0.4545